Effects of one substituent, computed (gas phase, 298.15 K, machine-learned potential, ±3 kJ/mol)

Bond dissociation enthalpy:

substituent: molecule, product, bond dissociation enthalpy (kJ/mol)
hydroxymethyl: C=CCOCCO, C=CCO[CH]CO + [H], 402.0
phenyl: C=CCOCc1ccccc1, C=CCO[CH]c1ccccc1 + [H], 350.1
methylthio: C=CCOCSC, C=CCO[CH]SC + [H], 393.0
ethynyl: C#CCOCC=C, C#C[CH]OCC=C + [H], 358.3
fluoro: C=CCOCF, C=CCO[CH]F + [H], 414.9
mercapto: C=CCOCS, C=CCO[CH]S + [H], 392.9
carbamoyl: C=CCOCC(N)=O, C=CCO[CH]C(N)=O + [H], 373.1
trifluoromethyl: C=CCOCC(F)(F)F, C=CCO[CH]C(F)(F)F + [H], 401.6
aminomethyl: C=CCOCCN, C=CCO[CH]CN + [H], 400.1
carboxy: C=CCOCC(=O)O, C=CCO[CH]C(=O)O + [H], 367.0
methylsulfonyl: C=CCOCS(C)(=O)=O, C=CCO[CH]S(C)(=O)=O + [H], 405.6
methoxy: C=CCOCOC, C=CCO[CH]OC + [H], 407.5
tert-butyl: C=CCOCC(C)(C)C, C=CCO[CH]C(C)(C)C + [H], 402.1
hydroxy: C=CCOCO, C=CCO[CH]O + [H], 406.5
chloro: C=CCOCCl, C=CCO[CH]Cl + [H], 405.9
formyl: C=CCOCC=O, C=CCO[CH]C=O + [H], 346.4
bromo: C=CCOCBr, C=CCO[CH]Br + [H], 406.9
methyl: C=CCOCC, C=CCO[CH]C + [H], 398.3
H: C=CCOC, [CH2]OCC=C + [H], 402.9
dimethylamino: C=CCOCN(C)C, C=CCO[CH]N(C)C + [H], 391.7
vinyl: C=CCOCC=C, C=C[CH]OCC=C + [H], 336.2
amino: C=CCOCN, C=CCO[CH]N + [H], 397.3
acetoxy: C=CCOCOC(C)=O, C=CCO[CH]OC(C)=O + [H], 409.7
methylsulfinyl: C=CCOCS(C)=O, C=CCO[CH]S(C)=O + [H], 400.7
ethyl: C=CCOCCC, C=CCO[CH]CC + [H], 398.6
cyano: C=CCOCC#N, C=CCO[CH]C#N + [H], 370.9
acetyl: C=CCOCC(C)=O, C=CCO[CH]C(C)=O + [H], 352.2
nitro: C=CCOC[N+](=O)[O-], C=CCO[CH][N+](=O)[O-] + [H], 391.0
benzyl: C=CCOCCc1ccccc1, C=CCO[CH]Cc1ccccc1 + [H], 396.9
isopropyl: C=CCOCC(C)C, C=CCO[CH]C(C)C + [H], 400.3
methoxycarbonyl: C=CCOCC(=O)OC, C=CCO[CH]C(=O)OC + [H], 369.5
cyclopropyl: C=CCOCC1CC1, C=CCO[CH]C1CC1 + [H], 391.4
acetamido: C=CCOCNC(C)=O, C=CCO[CH]NC(C)=O + [H], 401.0

acetamido: CC(=O)NCC(=O)Nc1cccc(C#N)c1, CC(=O)N[CH]C(=O)Nc1cccc(C#N)c1 + [H], 359.6
isopropyl: CC(C)CC(=O)Nc1cccc(C#N)c1, CC(C)[CH]C(=O)Nc1cccc(C#N)c1 + [H], 394.3
cyclopropyl: N#Cc1cccc(NC(=O)CC2CC2)c1, N#Cc1cccc(NC(=O)[CH]C2CC2)c1 + [H], 382.0
H: CC(=O)Nc1cccc(C#N)c1, [CH2]C(=O)Nc1cccc(C#N)c1 + [H], 410.2
methoxycarbonyl: COC(=O)CC(=O)Nc1cccc(C#N)c1, COC(=O)[CH]C(=O)Nc1cccc(C#N)c1 + [H], 386.5
bromo: N#Cc1cccc(NC(=O)CBr)c1, N#Cc1cccc(NC(=O)[CH]Br)c1 + [H], 391.9
cyano: N#CCC(=O)Nc1cccc(C#N)c1, N#C[CH]C(=O)Nc1cccc(C#N)c1 + [H], 382.2
chloro: N#Cc1cccc(NC(=O)CCl)c1, N#Cc1cccc(NC(=O)[CH]Cl)c1 + [H], 388.2
methylthio: CSCC(=O)Nc1cccc(C#N)c1, CS[CH]C(=O)Nc1cccc(C#N)c1 + [H], 371.5
methoxy: COCC(=O)Nc1cccc(C#N)c1, CO[CH]C(=O)Nc1cccc(C#N)c1 + [H], 370.7
hydroxymethyl: N#Cc1cccc(NC(=O)CCO)c1, N#Cc1cccc(NC(=O)[CH]CO)c1 + [H], 401.1
acetoxy: CC(=O)OCC(=O)Nc1cccc(C#N)c1, CC(=O)O[CH]C(=O)Nc1cccc(C#N)c1 + [H], 386.2
dimethylamino: CN(C)CC(=O)Nc1cccc(C#N)c1, CN(C)[CH]C(=O)Nc1cccc(C#N)c1 + [H], 374.7
methyl: CCC(=O)Nc1cccc(C#N)c1, C[CH]C(=O)Nc1cccc(C#N)c1 + [H], 388.8
vinyl: C=CCC(=O)Nc1cccc(C#N)c1, C=C[CH]C(=O)Nc1cccc(C#N)c1 + [H], 361.6
tert-butyl: CC(C)(C)CC(=O)Nc1cccc(C#N)c1, CC(C)(C)[CH]C(=O)Nc1cccc(C#N)c1 + [H], 395.5
nitro: N#Cc1cccc(NC(=O)C[N+](=O)[O-])c1, N#Cc1cccc(NC(=O)[CH][N+](=O)[O-])c1 + [H], 399.8
ethyl: CCCC(=O)Nc1cccc(C#N)c1, CC[CH]C(=O)Nc1cccc(C#N)c1 + [H], 391.9
carbamoyl: N#Cc1cccc(NC(=O)CC(N)=O)c1, N#Cc1cccc(NC(=O)[CH]C(N)=O)c1 + [H], 387.3
hydroxy: N#Cc1cccc(NC(=O)CO)c1, N#Cc1cccc(NC(=O)[CH]O)c1 + [H], 353.5
carboxy: N#Cc1cccc(NC(=O)CC(=O)O)c1, N#Cc1cccc(NC(=O)[CH]C(=O)O)c1 + [H], 387.4
fluoro: N#Cc1cccc(NC(=O)CF)c1, N#Cc1cccc(NC(=O)[CH]F)c1 + [H], 398.3
phenyl: N#Cc1cccc(NC(=O)Cc2ccccc2)c1, N#Cc1cccc(NC(=O)[CH]c2ccccc2)c1 + [H], 372.7
acetyl: CC(=O)CC(=O)Nc1cccc(C#N)c1, CC(=O)[CH]C(=O)Nc1cccc(C#N)c1 + [H], 379.4
mercapto: N#Cc1cccc(NC(=O)CS)c1, N#Cc1cccc(NC(=O)[CH]S)c1 + [H], 379.0
amino: N#Cc1cccc(NC(=O)CN)c1, N#Cc1cccc(NC(=O)[CH]N)c1 + [H], 368.2
formyl: N#Cc1cccc(NC(=O)CC=O)c1, N#Cc1cccc(NC(=O)[CH]C=O)c1 + [H], 375.9
trifluoromethyl: N#Cc1cccc(NC(=O)CC(F)(F)F)c1, N#Cc1cccc(NC(=O)[CH]C(F)(F)F)c1 + [H], 417.8
ethynyl: C#CCC(=O)Nc1cccc(C#N)c1, C#C[CH]C(=O)Nc1cccc(C#N)c1 + [H], 361.3
methylsulfonyl: CS(=O)(=O)CC(=O)Nc1cccc(C#N)c1, CS(=O)(=O)[CH]C(=O)Nc1cccc(C#N)c1 + [H], 416.6
aminomethyl: N#Cc1cccc(NC(=O)CCN)c1, N#Cc1cccc(NC(=O)[CH]CN)c1 + [H], 400.6

Oxime formation with NO:

substituent: molecule, product, reaction enthalpy (kJ/mol)
H: N#Cc1ccc(CCC=O)cc1, N#Cc1ccc(CCC=NO)cc1 + O, -51.6
isopropenyl: C=C(C)C(C=O)Cc1ccc(C#N)cc1, C=C(C)C(C=NO)Cc1ccc(C#N)cc1 + O, -49.8
carboxy: N#Cc1ccc(CC(C=O)C(=O)O)cc1, N#Cc1ccc(CC(C=NO)C(=O)O)cc1 + O, -53.2
chloro: N#Cc1ccc(CC(Cl)C=O)cc1, N#Cc1ccc(CC(Cl)C=NO)cc1 + O, -57.8
2-thienyl: N#Cc1ccc(CC(C=O)c2cccs2)cc1, N#Cc1ccc(CC(C=NO)c2cccs2)cc1 + O, -54.5
methyl: CC(C=O)Cc1ccc(C#N)cc1, CC(C=NO)Cc1ccc(C#N)cc1 + O, -53.7
cyclopropyl: N#Cc1ccc(CC(C=O)C2CC2)cc1, N#Cc1ccc(CC(C=NO)C2CC2)cc1 + O, -53.9